Calculated positions (bohr), relaxed molecules. Atoms in the order of the SMILES, hydrogens last

18
C5H8O3S2
C 2.923 -1.940 -2.984
S 3.303 1.182 -1.677
O 4.225 2.769 -3.843
C -0.050 2.062 -1.794
O -0.433 3.540 -3.752
C -1.821 1.389 -0.092
C -1.156 -0.205 2.041
O 0.933 -1.175 2.249
C -3.186 -0.504 4.042
S -2.549 -2.952 6.325
H 1.896 -3.116 -1.658
H 4.826 -2.654 -3.275
H 1.951 -1.747 -4.785
H 1.279 3.762 -4.524
H -3.723 2.103 -0.299
H -4.976 -0.925 3.117
H -3.397 1.327 4.969
H -0.047 -2.918 5.946

Bonds of each atom but hydrogen, with their lengths:
C1: S2 3.406, H11 2.048, H12 2.053, H13 2.056
S2: C1 3.406, O3 2.839, C4 3.469
O3: S2 2.839
C4: S2 3.469, O5 2.483, C6 2.547
O5: C4 2.483, H14 1.891
C6: C4 2.547, C7 2.745, H15 2.042
C7: C6 2.745, O8 2.313, C9 2.866
O8: C7 2.313
C9: C7 2.866, S10 3.407, H16 2.058, H17 2.063
S10: C9 3.407, H18 2.531

Double bonds: S2=O3, C4=C6, C7=O8

SMILES: C[S@@](=O)/C(O)=C\C(=O)CS

---

25
C11H9NO4
C -1.384 8.969 -1.928
O -0.100 7.113 -3.365
C 0.007 4.749 -2.383
C 1.275 2.955 -3.853
C 1.489 0.493 -3.027
C 0.441 -0.245 -0.708
C 0.678 -2.861 0.170
C -0.260 -3.969 2.437
C 0.504 -6.405 2.271
C 0.123 -8.514 4.047
O -0.992 -8.285 6.016
O 1.148 -10.676 3.225
O 1.792 -6.800 0.121
N 1.895 -4.545 -1.198
C -0.814 1.552 0.736
C -1.044 4.045 -0.078
H -1.269 10.702 -3.012
H -0.481 9.244 -0.094
H -3.362 8.458 -1.652
H 2.075 3.545 -5.637
H 2.467 -0.890 -4.165
H -1.325 -3.134 3.950
H 0.801 -11.926 4.509
H -1.637 1.032 2.533
H -2.030 5.393 1.090

Bonds of each atom but hydrogen, with their lengths:
C1: O2 2.676, H17 2.047, H18 2.063, H19 2.061
O2: C1 2.676, C3 2.562
C3: O2 2.562, C4 2.643, C16 2.629
C4: C3 2.643, C5 2.606, H20 2.042
C5: C4 2.606, C6 2.650, H21 2.041
C6: C5 2.650, C7 2.770, C15 2.625
C7: C6 2.770, C8 2.692, N14 2.488
C8: C7 2.692, C9 2.558, H22 2.030
C9: C8 2.558, C10 2.783, O13 2.537
C10: C9 2.783, O11 2.274, O12 2.530
O11: C10 2.274
O12: C10 2.530, H23 1.825
O13: C9 2.537, N14 2.614
N14: C7 2.488, O13 2.614
C15: C6 2.625, C16 2.633, H24 2.044
C16: C3 2.629, C15 2.633, H25 2.038

Double bond: C10=O11
Aromatic bonds: C3:C4, C3:C16, C4:C5, C5:C6, C6:C15, C7:C8, C7:N14, C8:C9, C9:O13, O13:N14, C15:C16

SMILES: COc1ccc(-c2cc(C(=O)O)on2)cc1

---

29
C13H13NO2
C -1.179 -6.242 0.856
N 0.071 -4.545 -0.908
C 1.384 -2.667 -0.151
C 2.720 -1.188 -2.215
O 2.451 1.470 -2.042
C 0.122 2.474 -2.525
C -1.966 1.077 -3.310
C -4.237 2.330 -3.776
C -4.444 4.924 -3.461
C -2.340 6.295 -2.666
C -0.067 5.084 -2.202
C 1.877 -1.797 2.421
C 3.433 0.071 3.293
C 3.184 0.090 5.972
C 1.491 -1.749 6.535
O 0.675 -2.922 4.414
H 0.115 -6.979 2.278
H -1.963 -7.809 -0.216
H -2.711 -5.280 1.838
H 2.047 -1.906 -4.025
H 4.748 -1.513 -2.081
H -1.860 -0.946 -3.539
H -5.856 1.243 -4.386
H -6.215 5.871 -3.827
H -2.470 8.318 -2.409
H 1.584 6.117 -1.591
H 4.569 1.299 2.142
H 4.122 1.314 7.297
H 0.708 -2.433 8.280

Bonds of each atom but hydrogen, with their lengths:
C1: N2 2.748, H17 2.059, H18 2.054, H19 2.058
N2: C1 2.748, C3 2.413
C3: N2 2.413, C4 2.869, C12 2.760
C4: C3 2.869, O5 2.677, H20 2.060, H21 2.058
O5: C4 2.677, C6 2.582
C6: O5 2.582, C7 2.632, C11 2.637
C7: C6 2.632, C8 2.635, H22 2.039
C8: C7 2.635, C9 2.621, H23 2.043
C9: C8 2.621, C10 2.634, H24 2.041
C10: C9 2.634, C11 2.617, H25 2.043
C11: C6 2.637, C10 2.617, H26 2.041
C12: C3 2.760, C13 2.583, O16 2.585
C13: C12 2.583, C14 2.691, H27 2.031
C14: C13 2.691, C15 2.562, H28 2.033
C15: C14 2.562, O16 2.557, H29 2.031
O16: C12 2.585, C15 2.557

Double bond: N2=C3
Aromatic bonds: C6:C7, C6:C11, C7:C8, C8:C9, C9:C10, C10:C11, C12:C13, C12:O16, C13:C14, C14:C15, C15:O16

SMILES: C/N=C(/COc1ccccc1)c1ccco1

---

26
C11H12O3
C -5.618 -0.172 -0.403
C -4.118 -0.412 2.023
C -4.109 1.951 3.675
O -1.956 1.661 5.313
C -0.298 0.003 4.304
O 1.614 -0.607 5.344
C -1.298 -0.868 1.725
O -0.392 0.763 -0.195
C 1.889 0.213 -1.305
C 2.324 1.405 -3.612
C 4.568 0.972 -4.891
C 6.382 -0.649 -3.884
C 5.931 -1.809 -1.578
C 3.689 -1.387 -0.259
H -4.909 1.378 -1.549
H -7.605 0.175 0.015
H -5.497 -1.899 -1.514
H -4.847 -1.975 3.160
H -3.858 3.656 2.548
H -5.770 2.137 4.864
H -0.785 -2.823 1.335
H 0.889 2.644 -4.368
H 4.899 1.896 -6.682
H 8.130 -0.985 -4.884
H 7.336 -3.046 -0.762
H 3.410 -2.227 1.578

Bonds of each atom but hydrogen, with their lengths:
C1: C2 2.862, H15 2.054, H16 2.060, H17 2.057
C2: C1 2.862, C3 2.883, C7 2.872, H18 2.066
C3: C2 2.883, O4 2.721, H19 2.059, H20 2.051
O4: C3 2.721, C5 2.553
C5: O4 2.553, O6 2.260, C7 2.900
O6: C5 2.260
C7: C2 2.872, C5 2.900, O8 2.677, H21 2.058
O8: C7 2.677, C9 2.596
C9: O8 2.596, C10 2.633, C14 2.626
C10: C9 2.633, C11 2.619, H22 2.041
C11: C10 2.619, C12 2.633, H23 2.042
C12: C11 2.633, C13 2.620, H24 2.042
C13: C12 2.620, C14 2.635, H25 2.042
C14: C9 2.626, C13 2.635, H26 2.039

Double bond: C5=O6
Aromatic bonds: C9:C10, C9:C14, C10:C11, C11:C12, C12:C13, C13:C14

SMILES: C[C@@H]1COC(=O)[C@@H]1Oc1ccccc1

---

18
C5H10N2O
C -1.847 4.676 -0.237
O -1.030 3.798 -2.620
C -1.470 1.205 -2.935
N 0.057 -0.291 -1.236
C -1.123 -1.902 0.159
C 0.106 -3.543 1.934
C 2.653 -3.544 2.314
N 4.293 -2.015 1.118
H -1.550 6.705 -0.207
H -0.780 3.800 1.296
H -3.859 4.277 0.043
H -0.931 0.783 -4.874
H -3.496 0.793 -2.671
H -3.183 -2.069 0.017
H -1.039 -4.831 3.020
H 3.470 -4.834 3.674
H 6.152 -2.178 1.410
H 3.578 -0.824 -0.201

Bonds of each atom but hydrogen, with their lengths:
C1: O2 2.668, H9 2.051, H10 2.063, H11 2.070
O2: C1 2.668, C3 2.649
C3: O2 2.649, N4 2.731, H12 2.056, H13 2.084
N4: C3 2.731, C5 2.436
C5: N4 2.436, C6 2.712, H14 2.072
C6: C5 2.712, C7 2.575, H15 2.037
C7: C6 2.575, N8 2.541, H16 2.045
N8: C7 2.541, H17 1.889, H18 1.916

Double bonds: N4=C5, C6=C7

SMILES: COC/N=C/C=C\N

---

21
C7H12FN
C 1.831 2.855 2.255
N 2.693 2.690 -0.333
C 5.280 1.812 -0.554
C 1.017 1.481 -1.983
C -1.314 0.781 -1.459
C -3.691 0.224 -1.045
C -4.643 -2.304 -0.161
C -2.549 -4.192 0.251
F -3.581 -6.475 1.040
H 1.667 0.985 3.142
H -0.013 3.759 2.311
H 3.166 3.988 3.334
H 6.523 3.096 0.466
H 5.535 -0.099 0.212
H 5.838 1.802 -2.533
H 1.766 1.168 -3.864
H -5.121 1.667 -1.350
H -5.699 -2.072 1.597
H -5.970 -3.063 -1.548
H -1.499 -4.541 -1.485
H -1.240 -3.558 1.707

Bonds of each atom but hydrogen, with their lengths:
C1: N2 2.733, H10 2.076, H11 2.054, H12 2.057
N2: C1 2.733, C3 2.741, C4 2.644
C3: N2 2.741, H13 2.058, H14 2.075, H15 2.056
C4: N2 2.644, C5 2.490, H16 2.049
C5: C4 2.490, C6 2.476
C6: C5 2.476, C7 2.842, H17 2.054
C7: C6 2.842, C8 2.849, H18 2.064, H19 2.064
C8: C7 2.849, F9 2.627, H20 2.059, H21 2.058
F9: C8 2.627

Double bonds: C4=C5, C5=C6

SMILES: CN(C)C=C=CCCF